Electron affinities of radicals, calculated (isolated molecules, 298.15 K, from a machine-learned potential, ±0.5 kcal/mol):

| radical | anion | electron affinity (kcal/mol) |
| --- | --- | --- |
| [CH2]C(=O)C(Br)CCBr | [CH2-]C(=O)C(Br)CCBr | 57.5 |
| CC(=O)[C](Br)CCBr | CC(=O)[C-](Br)CCBr | 54.2 |
| [NH]CCOC(=O)Cc1ccccc1 | [NH-]CCOC(=O)Cc1ccccc1 | 24.0 |
| NCCOC(=O)[CH]c1ccccc1 | NCCOC(=O)[CH-]c1ccccc1 | 49.4 |
| [NH]CC1CCN(CO)C1 | [NH-]CC1CCN(CO)C1 | 22.2 |
| NCC1CCN(C[O])C1 | NCC1CCN(C[O-])C1 | 49.8 |
| [O]C(=O)c1nc(Cl)no1 | O=C([O-])c1nc(Cl)no1 | 105.1 |